Calculated geometry (gas phase, Å, at the energy minimum)

36
C12H18N2O2S2
C 0.736 4.401 0.693
H -0.965 -0.173 -2.991
C -1.602 -5.060 1.588
N -0.029 1.498 1.812
H -1.506 -4.311 3.615
O -0.769 -2.023 -1.541
S -1.377 -4.432 0.019
H 2.411 2.205 -0.130
C -0.202 0.592 -0.581
H 2.147 0.634 0.671
H 0.564 4.296 1.762
H -0.895 1.961 2.059
C -1.012 -2.875 0.639
C 0.279 1.707 0.415
H 1.393 -0.965 -2.653
C -1.407 -4.115 2.559
N -0.351 -0.613 0.195
C -1.066 -2.854 2.011
C -0.709 -1.806 -0.340
H 1.790 4.247 0.470
H 0.705 1.866 2.402
S -0.318 3.290 -0.256
H -0.412 -0.461 1.192
H 1.098 1.457 -2.069
C 1.180 0.702 -1.289
O -1.377 0.903 -1.264
C 1.898 -0.527 -1.796
H 1.957 -1.289 -1.019
H 0.462 5.412 0.398
C 1.720 1.374 -0.007
H -2.386 0.888 -3.000
H -0.875 -1.974 2.609
C -1.353 0.795 -2.681
H 2.915 -0.261 -2.086
H -1.868 -6.095 1.723
H -0.773 1.606 -3.126
SMILES: CO[C@@]1(NC(=O)c2cccs2)[C@H](C)C[C@@]1(N)SC

30
C8H10Br2N4O3S3
Br 1.430 -2.485 5.132
N -0.305 0.732 -0.966
Br -1.509 -1.013 1.524
S 1.234 -0.011 2.623
H 1.321 2.273 2.053
H 2.071 -1.391 0.144
O 1.509 1.305 0.298
H 2.783 1.053 -3.160
O -1.018 -1.106 -2.147
C 0.477 -1.223 1.530
H -0.190 1.524 1.475
C 0.892 1.404 1.564
H -0.048 -4.021 3.873
C -1.170 0.021 -1.720
N -3.879 2.425 -2.027
H 1.099 1.561 -2.928
C 2.033 1.316 -2.422
C 0.214 -2.985 3.690
H 0.489 -1.783 -0.557
C 1.016 0.286 -0.540
H 2.374 2.169 -1.838
S 0.893 -2.899 2.046
H -0.568 1.683 -0.754
O 1.885 0.161 -1.603
C -2.432 0.772 -2.006
C 1.020 -1.103 0.107
N -4.567 1.561 -2.677
H -0.663 -2.351 3.773
S -3.736 0.120 -2.857
N -2.654 2.005 -1.628
SMILES: CO[C@@]1(NC(=O)c2nnns2)C[C@@](Br)(SCBr)SCO1

40
C11H19BClFN2O5
H 3.204 -1.672 2.558
H -0.078 -2.437 0.037
C -0.521 0.482 -1.142
N 3.581 -1.162 -1.915
O -1.379 -0.944 0.672
H -2.588 2.677 1.324
H -1.640 -2.939 0.680
H -1.556 -2.229 -0.948
C -0.976 0.988 2.701
H 1.557 0.399 0.293
H 0.099 1.382 -1.222
H 0.037 0.815 3.054
H 4.485 -0.759 -1.762
C 2.846 -0.830 1.975
H 3.503 -2.050 -2.370
H -3.068 0.999 1.063
C -2.349 1.768 0.772
C -1.141 -2.200 0.061
H -1.572 0.107 2.918
C -2.511 1.995 -0.720
H -3.563 2.140 -0.950
H 3.394 -0.761 1.037
C 2.513 -0.337 -1.858
C 1.358 -0.993 1.749
H -1.384 1.849 3.229
Cl -1.737 3.537 -1.243
B 0.080 -0.551 -2.175
H -0.288 -1.676 -3.708
N 0.891 -0.238 0.706
C -1.958 0.841 -1.534
O 2.546 0.803 -1.460
H 3.021 0.089 2.536
O -0.754 -1.107 -3.090
H -2.606 -0.023 -1.367
C -0.980 1.280 1.218
H -2.014 1.084 -2.593
O 0.680 -1.741 2.427
O 1.407 -0.971 -2.312
F -0.050 2.304 0.997
C -0.488 0.084 0.360
SMILES: CO[C@@]1(NC(C)=O)[C@@H](B(O)OC(N)=O)C[C@H](Cl)C[C@]1(C)F